Calculated conformers (isolated molecules, atoms numbered as in the SMILES, hydrogens last, machine-learned potential, ±0.004 eV)

C=C[C@H](O/C=C/C(=O)OC)C1CC1

conformer: shape, ΔE (eV)
- 1: C1-C2-C3-O4 6°; C2-C3-O4-C5 81°; C3-O4-C5-C6 -5°; C5-C6-C7-O8 -179°; C6-C7-O9-C10 -180°, 0.000
- 2: C1-C2-C3-O4 -121°; C2-C3-O4-C5 71°; C3-O4-C5-C6 -177°; C5-C6-C7-O8 1°; C6-C7-O9-C10 180°, 0.005
- 3: C1-C2-C3-O4 -2°; C2-C3-O4-C5 158°; C3-O4-C5-C6 168°; C5-C6-C7-O8 0°; C6-C7-O9-C10 -180°, 0.006
- 4: C1-C2-C3-O4 133°; C2-C3-O4-C5 156°; C3-O4-C5-C6 169°; C5-C6-C7-O8 1°; C6-C7-O9-C10 -180°, 0.019
- 5: C1-C2-C3-O4 -125°; C2-C3-O4-C5 159°; C3-O4-C5-C6 169°; C5-C6-C7-O8 -1°; C6-C7-O9-C10 -180°, 0.019

C=C[C@H](O/C=C\C(=O)OC)C1CC1

- 1: C1-C2-C3-O4 -123°; C2-C3-O4-C5 70°; C3-O4-C5-C6 -178°; C5-C6-C7-O8 0°; C6-C7-O9-C10 -180°, 0.000
- 2: C1-C2-C3-O4 8°; C2-C3-O4-C5 79°; C3-O4-C5-C6 -166°; C5-C6-C7-O8 3°; C6-C7-O9-C10 -179°, 0.027
- 3: C1-C2-C3-O4 3°; C2-C3-O4-C5 159°; C3-O4-C5-C6 176°; C5-C6-C7-O8 2°; C6-C7-O9-C10 -180°, 0.028
- 4: C1-C2-C3-O4 -122°; C2-C3-O4-C5 70°; C3-O4-C5-C6 -178°; C5-C6-C7-O8 1°; C6-C7-O9-C10 -180°, 0.034
- 5: C1-C2-C3-O4 -121°; C2-C3-O4-C5 72°; C3-O4-C5-C6 -178°; C5-C6-C7-O8 5°; C6-C7-O9-C10 -180°, 0.035

C=C[C@H](O/C=C\C(=O)OC)P(C)C

- 1: C1-C2-C3-O4 -129°; C2-C3-O4-C5 72°; C3-O4-C5-C6 177°; C5-C6-C7-O8 0°; C6-C7-O9-C10 -180°, 0.000
- 2: C1-C2-C3-O4 -129°; C2-C3-O4-C5 71°; C3-O4-C5-C6 176°; C5-C6-C7-O8 179°; C6-C7-O9-C10 -180°, 0.036
- 3: C1-C2-C3-O4 -134°; C2-C3-O4-C5 72°; C3-O4-C5-C6 -172°; C5-C6-C7-O8 5°; C6-C7-O9-C10 -180°, 0.073
- 4: C1-C2-C3-O4 11°; C2-C3-O4-C5 163°; C3-O4-C5-C6 170°; C5-C6-C7-O8 178°; C6-C7-O9-C10 180°, 0.078
- 5: C1-C2-C3-O4 -141°; C2-C3-O4-C5 162°; C3-O4-C5-C6 168°; C5-C6-C7-O8 177°; C6-C7-O9-C10 -179°, 0.095

C=C[C@H](O/C=C/C(=O)OC)S(C)(=O)=O

- 1: C1-C2-C3-O4 -1°; C2-C3-O4-C5 154°; C3-O4-C5-C6 176°; C5-C6-C7-O8 -3°; C6-C7-O9-C10 -180°, 0.000
- 2: C1-C2-C3-O4 -2°; C2-C3-O4-C5 144°; C3-O4-C5-C6 11°; C5-C6-C7-O8 0°; C6-C7-O9-C10 180°, 0.020
- 3: C1-C2-C3-O4 -158°; C2-C3-O4-C5 156°; C3-O4-C5-C6 175°; C5-C6-C7-O8 -3°; C6-C7-O9-C10 -180°, 0.063
- 4: C1-C2-C3-O4 -145°; C2-C3-O4-C5 78°; C3-O4-C5-C6 -1°; C5-C6-C7-O8 -179°; C6-C7-O9-C10 180°, 0.084
- 5: C1-C2-C3-O4 6°; C2-C3-O4-C5 82°; C3-O4-C5-C6 -178°; C5-C6-C7-O8 0°; C6-C7-O9-C10 180°, 0.094

C=C[C@H](O/C=C/C(=O)OC)[N+](=O)[O-]

- 1: C1-C2-C3-O4 -135°; C2-C3-O4-C5 171°; C3-O4-C5-C6 3°; C5-C6-C7-O8 1°; C6-C7-O9-C10 180°, 0.000
- 2: C1-C2-C3-O4 -134°; C2-C3-O4-C5 171°; C3-O4-C5-C6 2°; C5-C6-C7-O8 177°; C6-C7-O9-C10 -180°, 0.035
- 3: C1-C2-C3-O4 -6°; C2-C3-O4-C5 165°; C3-O4-C5-C6 174°; C5-C6-C7-O8 -2°; C6-C7-O9-C10 -179°, 0.042
- 4: C1-C2-C3-O4 -138°; C2-C3-O4-C5 170°; C3-O4-C5-C6 172°; C5-C6-C7-O8 -3°; C6-C7-O9-C10 -179°, 0.065